## Electron affinities of radicals, computed (isolated molecules, 298.15 K, from a machine-learned potential, ±0.03 eV)

radical: anion | electron affinity (eV)
CS[CH]C(=O)NCn1ncnn1: CS[CH-]C(=O)NCn1ncnn1 | 2.223
CSCC(=O)[N]Cn1ncnn1: CSCC(=O)[N-]Cn1ncnn1 | 3.514
CS[CH]C(=O)Nc1ocnc1NC(C)=O: CS[CH-]C(=O)Nc1ocnc1NC(C)=O | 2.287
CSCC(=O)[N]c1ocnc1NC(C)=O: CSCC(=O)[N-]c1ocnc1NC(C)=O | 2.952
CSCC(=O)Nc1ocnc1[N]C(C)=O: CSCC(=O)Nc1ocnc1[N-]C(C)=O | 2.921
[CH2]C(=O)Nc1ncoc1NC(=O)CSC: [CH2-]C(=O)Nc1ncoc1NC(=O)CSC | 2.408
CSCC(C)(C)C1C[N]C(NO)C1C: CSCC(C)(C)C1C[N-]C(NO)C1C | 1.710
CSCC(C)(C)C1CNC([N]O)C1C: CSCC(C)(C)C1CNC([N-]O)C1C | 0.654
CSCC(C)(C)C1CNC(N[O])C1C: CSCC(C)(C)C1CNC(N[O-])C1C | 0.986
CSCC(C)(C)CSC1CC2=C(C=N[N]2)O1: CSCC(C)(C)CSC1Cc2[n-]ncc2O1 | 2.751
CSCC(C)(C)c1cccc([O])c1: CSCC(C)(C)c1cccc([O-])c1 | 2.453
CSCC(C)c1ncccc1[N]CCc1cc(C(F)F)ncn1: CSCC(C)c1ncccc1[N-]CCc1cc(C(F)F)ncn1 | 2.374
CSCC1(C(F)F)CC(OCc2cccnc2[O])NC1[Si](C)(C)C: CSCC1(C(F)F)CC(OCc2cccnc2[O-])NC1[Si](C)(C)C | 3.245
CSCC1(C(F)F)CC(OCc2cccnc2O)[N]C1[Si](C)(C)C: CSCC1(C(F)F)CC(OCc2cccnc2O)[N-]C1[Si](C)(C)C | 1.947
CSCC1CC1[N]C(=O)C1CCNCSCC1: CSCC1CC1[N-]C(=O)C1CCNCSCC1 | 2.802
CSCC1CC1NC(=O)[C]1CCNCSCC1: CSCC1CC1NC(=O)[C-]1CCNCSCC1 | 1.890
CSCC1CC1[S]: CSCC1CC1[S-] | 2.219